Reaction enthalpies from bond strengths (computed, isolated molecules, 298.15 K, bond dissociation enthalpies in kJ/mol, ±2 kJ/mol)

NCCc1cncs1 + ClCl (chlorine) -> Cl (hydrogen chloride) + NCC(Cl)c1cncs1; broken H-C in NCCc1cncs1 368, Cl-Cl in ClCl (chlorine) 242; formed H-Cl in Cl (hydrogen chloride) 431, C-Cl in NCC(Cl)c1cncs1 301; ΔH 610 - 732 = -122 kJ/mol